Calculated positions (Å) and forces (kJ/mol/Å, ±0.9), a distorted molecule. Atoms in the order of the SMILES, hydrogens last

NC/C=C\c1cccc(Cc2ccccc2)c1:

Energy above the relaxed shape: 270.4 kJ/mol

34
positions, forces
N 1.594 1.066 2.482 2.9 5.6 3.3
C 2.297 1.571 1.296 -1.8 -4.8 2.2
C 1.671 2.769 0.641 -1.4 -5.6 -3.2
C 1.007 2.803 -0.524 -9.8 -35.8 35.5
C 0.699 1.667 -1.408 166.5 534.5 -361.9
C 0.742 1.836 -2.795 34.3 122.2 -91.1
C 0.441 0.777 -3.640 1.1 4.6 -24.5
C 0.086 -0.461 -3.116 -30.2 -96.0 -122.7
C 0.020 -0.649 -1.737 -106.6 -413.8 -502.7
C -0.335 -2.009 -1.168 2.6 29.5 46.7
C -1.050 -1.948 0.155 3.9 1.2 -0.2
C -0.341 -2.001 1.355 2.9 0.7 -2.3
C -0.999 -1.896 2.576 -1.1 -2.2 2.3
C -2.381 -1.744 2.611 1.2 1.1 1.3
C -3.097 -1.689 1.420 -2.8 -0.3 -2.6
C -2.434 -1.787 0.202 -0.9 -0.2 0.3
C 0.348 0.461 -1.221 -96.0 -190.1 1409.1
H 0.631 0.851 2.251 0.5 -1.8 -7.9
H 1.557 1.789 3.191 1.2 -0.9 0.0
H 2.393 0.756 0.582 -3.1 0.1 -0.3
H 3.308 1.834 1.613 -0.8 0.7 -0.6
H 1.787 3.709 1.173 0.1 0.6 -2.4
H 0.666 3.770 -0.879 -2.6 -9.0 -7.1
H 1.015 2.799 -3.206 0.0 5.0 -21.0
H 0.474 0.918 -4.713 0.7 -1.0 6.0
H -0.156 -1.280 -3.780 0.0 0.7 -22.0
H -0.950 -2.542 -1.895 3.0 11.7 -4.1
H 0.584 -2.589 -1.051 2.7 4.5 -1.1
H 0.735 -2.121 1.335 -2.1 1.2 -0.2
H -0.432 -1.936 3.495 -0.2 0.7 -0.9
H -2.896 -1.670 3.558 0.8 0.3 -1.2
H -4.172 -1.574 1.439 1.9 0.2 0.0
H -2.995 -1.739 -0.723 0.0 0.2 0.4
H 0.212 0.296 0.167 33.0 36.0 -327.0